# Vibrations, calculated (gas phase, harmonic)

## [N-]=[N+]=Cc1ccc(C(N)=O)cc1, C8H7N3O

Harmonic vibrations (cm^-1): 52, 68, 105, 120, 196, 268, 319, 350, 388, 413, 439, 489, 516, 522, 530, 556, 637, 645, 709, 745, 775, 841, 856, 862, 970, 995, 1032, 1094, 1135, 1145, 1174, 1208, 1229, 1323, 1341, 1383, 1411, 1460, 1554, 1609, 1628, 1656, 1755, 2122, 3176, 3182, 3193, 3212, 3248, 3598, 3729
Zero-point energy: 88.6 kcal/mol
Entropy at 298.15 K (vibrations below 60 cm^-1 counted as 60): 426.4 J/(mol K)
Rotational constants (GHz): 3.027, 0.446, 0.391

## CC(=O)CCC=C=CCC(=O)O, C9H12O3

Harmonic vibrations (cm^-1): 28, 40, 44, 78, 101, 141, 150, 157, 196, 244, 293, 343, 414, 420, 463, 504, 568, 581, 619, 626, 658, 723, 767, 853, 867, 886, 905, 945, 952, 1007, 1033, 1073, 1097, 1154, 1164, 1190, 1215, 1226, 1265, 1291, 1324, 1379, 1388, 1407, 1411, 1450, 1454, 1467, 1475, 1483, 1488, 1771, 1811, 2032, 3030, 3041, 3045, 3050, 3071, 3081, 3108, 3121, 3150, 3158, 3164, 3775
Zero-point energy: 122.1 kcal/mol
Entropy at 298.15 K (vibrations below 60 cm^-1 counted as 60): 481.5 J/(mol K)
Rotational constants (GHz): 1.351, 0.665, 0.526

## N#Cc1ccc2ccoc2c1, C9H5NO

Harmonic vibrations (cm^-1): 102, 141, 236, 261, 388, 415, 423, 486, 544, 593, 613, 643, 735, 751, 782, 799, 839, 885, 894, 905, 954, 972, 1061, 1119, 1151, 1173, 1216, 1287, 1301, 1338, 1389, 1468, 1519, 1571, 1623, 1668, 2279, 3201, 3216, 3225, 3265, 3289
Zero-point energy: 72.5 kcal/mol
Entropy at 298.15 K (vibrations below 60 cm^-1 counted as 60): 367.0 J/(mol K)
Rotational constants (GHz): 3.334, 0.756, 0.616

## C=C[C@H](Cl)CC[C@@H]1CO1, C7H11ClO

Harmonic vibrations (cm^-1): 59, 73, 87, 106, 209, 244, 275, 311, 334, 400, 453, 516, 655, 754, 786, 835, 868, 922, 951, 952, 963, 1015, 1037, 1078, 1101, 1119, 1162, 1174, 1191, 1234, 1251, 1275, 1293, 1320, 1342, 1362, 1386, 1459, 1464, 1477, 1494, 1535, 1690, 3040, 3045, 3086, 3095, 3112, 3122, 3128, 3147, 3161, 3208, 3244
Zero-point energy: 105.2 kcal/mol
Entropy at 298.15 K (vibrations below 60 cm^-1 counted as 60): 415.1 J/(mol K)
Rotational constants (GHz): 2.173, 0.802, 0.697

## C=C[C@H](S)O/C=C/CF, C6H9FOS

Harmonic vibrations (cm^-1): 53, 66, 92, 145, 158, 234, 240, 245, 320, 352, 419, 464, 560, 607, 684, 772, 827, 890, 942, 958, 974, 981, 1014, 1021, 1038, 1139, 1165, 1223, 1251, 1275, 1315, 1321, 1378, 1382, 1416, 1452, 1518, 1692, 1707, 2706, 3060, 3060, 3113, 3166, 3186, 3196, 3198, 3264
Zero-point energy: 87.5 kcal/mol
Entropy at 298.15 K (vibrations below 60 cm^-1 counted as 60): 423.5 J/(mol K)
Rotational constants (GHz): 2.612, 0.649, 0.547

## CO/C(C)=N/Cc1ccc(Cl)cc1, C10H12ClNO

Harmonic vibrations (cm^-1): 14, 19, 72, 93, 112, 169, 195, 199, 222, 278, 295, 307, 373, 415, 458, 487, 488, 576, 622, 647, 689, 706, 822, 833, 848, 860, 956, 987, 996, 1004, 1035, 1062, 1089, 1111, 1117, 1127, 1186, 1190, 1223, 1231, 1271, 1300, 1316, 1332, 1385, 1414, 1438, 1471, 1474, 1491, 1494, 1496, 1510, 1531, 1623, 1649, 1729, 2984, 3016, 3052, 3055, 3118, 3132, 3167, 3168, 3169, 3204, 3210, 3220
Zero-point energy: 126.6 kcal/mol
Entropy at 298.15 K (vibrations below 60 cm^-1 counted as 60): 480.8 J/(mol K)
Rotational constants (GHz): 2.030, 0.255, 0.228